## Geometry (computed, gas phase, Å, at the energy minimum)

33
C10H19N2OP
P -2.5003 0.3040 -0.4304
H 0.1539 1.3197 -0.6366
H 1.7442 -1.9538 0.2441
H -1.2279 -0.4381 2.2506
H -3.0725 0.4128 -2.7512
N 3.3611 2.5803 0.9127
H 1.2953 -1.2668 2.3738
H -4.2121 -1.3581 -0.7691
H 3.2177 -0.4442 -0.6554
N -0.9086 0.1245 0.2339
C 1.3466 -0.9345 0.2675
H -1.5348 1.2315 -2.4484
H 2.5552 -0.1467 1.8916
C 2.7750 2.0253 0.0843
C 0.5831 0.7226 2.0757
H -1.4979 1.2697 1.8748
H 1.8919 -0.6544 -1.7835
H -2.6243 -2.1368 -0.8589
C 2.0716 1.3035 -1.0086
H 0.8902 1.6507 1.5968
H -1.5942 -0.5396 -2.5735
H -0.5362 -1.9246 0.5334
H 0.6306 0.8975 3.1512
C -2.1235 0.3453 -2.2185
O 0.7811 1.7990 -1.2206
C 2.1625 -0.2139 -0.8209
H -0.2620 -1.3448 -1.1122
C -3.2146 -1.3879 -0.3298
C -0.1419 -1.0881 -0.0594
H 2.6440 1.5408 -1.9075
C -0.8488 0.4188 1.6734
C 1.5180 -0.4286 1.7075
H -3.3223 -1.6853 0.7132

Structure: CP(C)N1CCC[C@H](C[C@@H](O)C#N)C1

46
C13H24N5O2PS
O -2.7713 2.4299 1.6526
N 0.0307 2.3153 0.7803
C 0.2885 -2.3760 -2.0041
O -3.0137 4.7594 0.7817
H 2.3179 1.2203 1.1379
H 2.2662 -0.6922 -1.0142
C -2.0855 -1.9280 -1.1851
N -2.3096 -0.5240 -1.4772
H -0.6639 -3.2170 -0.2849
H -0.7091 -1.1453 1.0646
H 3.1757 -1.9438 -0.1618
C -0.7617 3.5062 0.4923
N -3.0921 2.8718 -0.7577
C -2.0536 1.3291 -2.4772
H 2.5486 -3.1036 2.8500
H -2.7582 -2.1759 -0.3647
C -2.8375 0.3918 -0.6358
C 3.0292 -2.1547 2.6200
C -0.0765 -1.2238 0.1774
H 0.9500 3.9855 1.7944
N -1.8361 0.0213 -2.6071
C -0.6403 -2.2513 -0.8002
H 3.2918 0.8677 2.5706
C 2.1846 -1.6743 -0.5244
S -2.5134 3.4305 0.6666
H 3.5083 -1.7821 3.5260
P 1.7623 -0.9400 2.0998
H -2.3838 -2.5027 -2.0610
C 2.8873 0.4444 1.6499
H 3.7202 0.1277 1.0203
H -0.5882 1.5888 1.1314
H -0.0642 -0.2400 -0.3168
H -0.0807 -3.1485 -2.6822
H -3.2391 3.6083 -1.4306
H 0.2818 -1.4350 -2.5586
H -0.5164 3.2926 2.6631
C 1.7033 -2.7004 -1.5403
H -3.2561 0.1315 0.3198
H 3.8008 -2.3155 1.8660
N 1.2649 -1.6046 0.6056
H -0.4406 4.1197 -0.3385
H 1.7232 -3.6886 -1.0745
C 0.0291 3.4252 1.7401
H -1.7745 2.0053 -3.2679
H 2.3874 -2.7198 -2.3901
C -2.6855 1.6150 -1.2555

Structure: CP(C)N1CCC[C@H](Cn2cc(NS(=O)(=O)[C@H]3CN3)cn2)C1

39
C13H20N3O2P
C -1.4913 -3.7445 -1.7377
H 1.7814 -2.0158 -2.5711
H -3.5203 -2.2266 -0.2012
H 0.8557 0.6852 -3.6546
C 1.1049 3.1823 4.7692
H 0.2189 -1.7483 -0.8146
H 0.0505 4.9176 4.0959
H -0.2599 -2.0642 -4.3284
O 2.2253 1.1988 5.3478
H 1.3704 3.5831 5.7355
C 0.1989 -0.9656 -1.5728
N 0.0817 1.6079 1.0141
H -0.9525 -4.1707 -2.5840
H -1.9229 -1.5430 0.1361
P -2.2395 -2.1378 -2.2364
H -0.8073 0.8091 -1.1521
H -0.4155 2.2662 0.4409
H -1.0720 -0.5084 -4.5371
H -3.1767 -0.5565 -0.6517
C 0.3714 3.9161 3.8473
C 1.1891 1.3400 3.1906
H 2.2705 -0.4308 -1.9520
N -0.8953 -1.1228 -2.5207
C -0.3827 -1.0617 -3.9020
C 0.4544 2.0921 2.2760
C 0.5024 0.4508 0.3943
H 2.4414 0.3383 4.9817
H -0.5285 3.9686 1.8990
H 1.5129 0.3447 2.9304
C 1.4626 -0.9818 -2.4262
C 0.0429 3.3848 2.6088
C 1.5053 1.8975 4.4252
O 1.2358 -0.3779 0.9059
C 0.9763 -0.3946 -3.7472
C -2.7484 -1.5552 -0.5777
H -0.8146 -3.6610 -0.8862
N 0.0284 0.3163 -0.8856
H -2.2947 -4.4341 -1.4761
H 1.6412 -0.5979 -4.5834

Structure: CP(C)N1CCC[C@H]1NC(=O)Nc1cccc(O)c1

32
C10H20NP
C -0.5689 1.2118 -0.6270
H 2.9311 -2.4943 0.3646
H -2.7503 2.2526 1.0596
P -1.1105 0.6653 2.0215
H 0.1213 -1.0211 -3.1694
H 1.2612 -0.1449 -2.1649
H -0.6139 1.3507 -2.7677
C 1.2546 -2.5727 -1.0390
H -1.3067 1.9988 -0.4757
H -1.7701 0.2049 -2.0863
H 0.4207 1.6894 -0.5819
H -0.3861 2.5872 3.3017
H 1.9286 0.2681 0.2098
H 3.0714 -1.3669 -0.9637
N -0.7339 0.2152 0.4225
C 2.3623 -1.8176 -0.2704
C -2.7476 1.4599 1.8085
H -0.2278 -1.6859 1.0200
H 1.5791 -2.8922 -2.0296
H -0.8746 -2.1094 -1.2347
H 0.9603 -3.4668 -0.4869
C -0.7494 0.5855 -2.0014
C 0.2448 -0.5512 -2.1919
H -0.2998 2.9658 1.5744
C 0.1322 -0.9536 0.2940
C 0.0807 -1.5989 -1.0953
H -3.4778 0.7022 1.5302
C 1.6377 -0.7270 0.5476
H 1.8595 -0.7805 1.6129
H -3.0470 1.8910 2.7645
C -0.1215 2.1903 2.3208
H 0.9402 1.9442 2.3332

Structure: CP(C)N1CCC[C@H]2CCC[C@H]21

32
C10H20NP
H 2.1627 0.0874 2.6645
H 0.0274 -1.8817 3.4131
H 0.4895 2.0729 -0.0994
C -0.5405 -0.3029 0.5247
H 0.1271 0.0132 -4.3860
H 1.0115 -1.5626 1.2023
C 1.0604 1.1930 -0.4338
N 0.1561 0.0732 -0.6997
H -2.5986 -1.5903 2.3417
C 0.4485 -0.7150 1.6110
H 1.5671 1.4683 -1.3574
H 0.8711 1.2443 2.3651
C -1.2657 1.7835 -2.4202
H 1.0878 -1.0125 -3.3149
H -1.9437 2.0914 -1.6238
C -1.4751 -1.5037 0.4665
H 1.3188 0.7484 -3.3076
H 2.7248 0.0370 0.2553
H -1.8119 1.8417 -3.3623
C 2.0932 0.8443 0.6324
H -0.8516 -0.3656 3.2869
H -1.1074 0.5636 0.9152
H -0.9864 -2.2941 -0.1054
C -0.4755 -1.2157 2.7134
P -0.7525 0.0335 -2.1490
H -0.4262 2.4787 -2.4613
C 0.5834 -0.0515 -3.3976
C -1.6335 -1.9091 1.9512
H 2.7333 1.7118 0.8034
C 1.4197 0.4024 1.9296
H -2.4247 -1.2931 -0.0190
H -1.5893 -2.9911 2.0609

Structure: CP(C)N1CCC[C@H]2CCC[C@@H]21

30
C11H15N2OP
H 0.5198 1.0495 -3.3863
H 0.2025 2.5292 -2.4535
C 0.9728 1.8252 -2.7677
C -0.9376 -0.0329 1.3706
C 0.0067 0.8821 0.6076
C -1.5316 0.4113 2.5510
H -1.3183 1.4054 2.9216
C 2.8415 -0.1376 -2.1110
H 0.2502 -1.0264 -2.1425
H -3.2608 -2.4028 3.2303
C -2.3813 -0.4379 3.2390
H -0.5603 1.7698 0.2934
C 1.0684 1.3557 1.5910
C -0.6890 -1.8216 -0.3795
N 0.6509 0.1976 -0.5031
H -1.4512 -2.4268 -0.8699
C -2.6085 -1.7069 2.7185
H -2.8572 -0.1298 4.1581
H 0.1701 -2.4660 -0.1830
O 0.9559 2.3531 2.2574
N -2.0662 -2.1426 1.5831
C -1.2464 -1.3176 0.9189
P 1.8372 1.1506 -1.2931
H 2.2606 -0.7945 -2.7586
H 1.6975 2.3729 -3.3709
H 3.3475 -0.7337 -1.3540
H 3.5982 0.3597 -2.7185
C -0.2590 -0.6598 -1.2537
H 1.9294 0.6730 1.6937
H -1.1418 -0.0981 -1.5891

Structure: CP(C)N1CCc2ncccc2[C@H]1C=O